**Geometry and vibrations, calculated (isolated molecules, Å, at the energy minimum)**

**COC(=O)CC(=O)N(C)Cc1ccc(C#N)cc1, C13H14N2O3**

32
COC(=O)CC(=O)N(C)Cc1ccc(C#N)cc1
C -3.3191 1.7837 2.9985
O -2.2466 0.9192 3.4010
C -1.5318 0.4126 2.3921
O -1.7459 0.6514 1.2300
C -0.4364 -0.4851 2.9096
C 0.2971 -1.1958 1.7883
O 0.0632 -2.3731 1.5676
N 1.2171 -0.4854 1.0780
C 1.3805 0.9536 1.1476
C 1.8787 -1.1476 -0.0297
C 1.3011 -0.7986 -1.3818
C -0.0521 -0.4996 -1.5317
C -0.5727 -0.2177 -2.7866
C 0.2601 -0.2359 -3.9065
C -0.2752 0.0632 -5.2034
N -0.7060 0.3085 -6.2502
C 1.6163 -0.5332 -3.7651
C 2.1267 -0.8079 -2.5052
H -4.0151 1.2463 2.3607
H -2.9265 2.6414 2.4592
H -3.7996 2.0942 3.9184
H -0.8877 -1.2568 3.5285
H 0.2235 0.1019 3.5474
H 0.7811 1.4605 0.3902
H 2.4306 1.1938 0.9858
H 1.0975 1.3316 2.1241
H 2.9367 -0.8800 -0.0086
H 1.7886 -2.2187 0.1404
H -0.7009 -0.4724 -0.6668
H -1.6206 0.0177 -2.9032
H 2.2575 -0.5401 -4.6343
H 3.1799 -1.0317 -2.3943

Harmonic vibrations (cm^-1): 19, 30, 40, 45, 77, 87, 116, 130, 151, 153, 159, 170, 236, 246, 285, 298, 349, 386, 408, 416, 427, 452, 528, 549, 560, 584, 613, 640, 653, 707, 736, 765, 810, 831, 844, 862, 925, 956, 969, 984, 1002, 1030, 1040, 1048, 1134, 1145, 1152, 1186, 1199, 1206, 1214, 1219, 1231, 1237, 1265, 1305, 1329, 1344, 1374, 1389, 1445, 1446, 1467, 1470, 1481, 1490, 1498, 1501, 1508, 1537, 1550, 1614, 1660, 1727, 1788, 2279, 3040, 3046, 3068, 3082, 3104, 3117, 3139, 3153, 3160, 3177, 3186, 3197, 3209, 3211
Zero-point energy: 159.5 kcal/mol
Entropy at 298.15 K (vibrations below 60 cm^-1 counted as 60): 571.6 J/(mol K)
Rotational constants (GHz): 0.720, 0.215, 0.180

**COC(=O)CC(=O)N(C)Cc1ccncc1, C11H14N2O3**

30
COC(=O)CC(=O)N(C)Cc1ccncc1
C -3.6419 -2.7486 0.6603
O -3.6347 -1.3875 0.2065
C -2.4481 -0.7776 0.3009
O -1.4507 -1.3117 0.7163
C -2.5402 0.6491 -0.1776
C -1.2465 1.4125 0.0349
O -1.1686 2.2203 0.9464
N -0.2204 1.1779 -0.8287
C -0.1885 0.1008 -1.7984
C 1.0391 1.8576 -0.5925
C 2.0863 0.9826 0.0524
C 3.4370 1.1888 -0.2081
C 4.3792 0.3881 0.4250
N 4.0684 -0.5903 1.2784
C 2.7681 -0.7819 1.5174
C 1.7491 -0.0333 0.9400
H -3.3314 -2.7984 1.7000
H -4.6649 -3.0856 0.5465
H -2.9678 -3.3493 0.0559
H -2.8702 0.6484 -1.2158
H -3.3034 1.1574 0.4066
H -1.1902 -0.1649 -2.1196
H 0.3667 0.4363 -2.6736
H 0.2962 -0.7879 -1.3927
H 1.4168 2.2302 -1.5467
H 0.8257 2.7082 0.0520
H 3.7584 1.9599 -0.8963
H 5.4344 0.5335 0.2317
H 2.5259 -1.5792 2.2082
H 0.7162 -0.2555 1.1705

Harmonic vibrations (cm^-1): 17, 35, 44, 50, 78, 118, 129, 149, 156, 169, 203, 240, 285, 309, 351, 385, 388, 420, 476, 495, 580, 588, 625, 647, 676, 741, 763, 800, 818, 835, 895, 925, 959, 970, 988, 1007, 1010, 1030, 1047, 1093, 1115, 1144, 1152, 1185, 1205, 1213, 1229, 1236, 1245, 1255, 1270, 1325, 1356, 1374, 1394, 1445, 1447, 1467, 1471, 1480, 1490, 1498, 1501, 1508, 1533, 1538, 1612, 1649, 1727, 1790, 3041, 3046, 3069, 3082, 3105, 3118, 3138, 3153, 3159, 3167, 3175, 3185, 3187, 3203
Zero-point energy: 153.2 kcal/mol
Entropy at 298.15 K (vibrations below 60 cm^-1 counted as 60): 533.6 J/(mol K)
Rotational constants (GHz): 0.975, 0.299, 0.257

**COC(=O)CN(C)C(=O)CC(=O)O, C7H11NO5**

24
COC(=O)CN(C)C(=O)CC(=O)O
C 0.3140 0.0581 -4.0679
O 0.2227 -0.8545 -2.9636
C 0.4288 -0.3006 -1.7680
O 0.6908 0.8585 -1.5832
C 0.3048 -1.3410 -0.6704
N 0.4256 -0.7395 0.6355
C 1.7741 -0.4650 1.1048
C -0.6704 -0.0957 1.1005
O -1.7447 -0.1765 0.5012
C -0.5203 0.7035 2.3756
C -1.7800 1.3025 3.0035
O -1.6992 1.8502 4.0697
O -2.9171 1.2025 2.3314
H 0.1172 -0.5365 -4.9514
H -0.4246 0.8471 -3.9597
H 1.3067 0.4974 -4.1098
H -0.6584 -1.8333 -0.7670
H 1.0890 -2.0852 -0.8002
H 1.7780 -0.2645 2.1697
H 2.3873 -1.3456 0.9273
H 2.2060 0.3844 0.5743
H 0.1553 1.5397 2.1872
H -0.0506 0.1026 3.1521
H -2.7349 0.6912 1.5083

Harmonic vibrations (cm^-1): 26, 29, 57, 76, 92, 109, 143, 157, 162, 211, 248, 318, 344, 362, 401, 435, 499, 536, 572, 641, 654, 682, 724, 862, 898, 907, 912, 969, 974, 1022, 1062, 1142, 1153, 1186, 1219, 1224, 1240, 1262, 1290, 1316, 1353, 1405, 1434, 1453, 1457, 1482, 1489, 1498, 1504, 1508, 1511, 1546, 1687, 1806, 1834, 3046, 3066, 3070, 3086, 3120, 3122, 3151, 3156, 3174, 3188, 3336
Zero-point energy: 119.5 kcal/mol
Entropy at 298.15 K (vibrations below 60 cm^-1 counted as 60): 498.7 J/(mol K)
Rotational constants (GHz): 1.702, 0.379, 0.345

**COC(=O)CN(C)C(=O)CC(C)C, C9H17NO3**

30
COC(=O)CN(C)C(=O)CC(C)C
C -0.9832 -2.4538 -4.1322
O -1.0418 -2.6808 -2.7186
C -0.2033 -1.9246 -2.0019
O 0.5638 -1.1271 -2.4736
C -0.3332 -2.2368 -0.5233
N 0.3680 -1.2791 0.2918
C 1.7984 -1.4774 0.4405
C -0.2309 -0.0483 0.3908
O -1.3558 0.1301 -0.0485
C 0.5575 1.0541 1.0677
C -0.2777 2.2929 1.3667
C -1.2941 2.0125 2.4664
C 0.6366 3.4467 1.7584
H 0.0158 -2.6603 -4.5065
H -1.2426 -1.4225 -4.3543
H -1.7057 -3.1343 -4.5668
H 0.0748 -3.2318 -0.3456
H -1.3887 -2.2450 -0.2679
H 1.9809 -2.5165 0.7085
H 2.3316 -1.2515 -0.4850
H 2.1882 -0.8546 1.2377
H 1.3925 1.3096 0.4082
H 0.9990 0.6797 1.9952
H -0.8183 2.5562 0.4564
H -1.8933 2.8990 2.6737
H -1.9666 1.2066 2.1804
H -0.7842 1.7323 3.3914
H 1.3419 3.6836 0.9614
H 1.2117 3.1968 2.6527
H 0.0587 4.3444 1.9766

Harmonic vibrations (cm^-1): 24, 34, 57, 74, 108, 124, 140, 152, 161, 172, 230, 248, 259, 277, 320, 357, 368, 399, 407, 447, 546, 570, 588, 640, 724, 829, 854, 909, 917, 934, 957, 980, 992, 1028, 1063, 1124, 1133, 1151, 1173, 1186, 1207, 1219, 1227, 1256, 1268, 1307, 1341, 1370, 1389, 1404, 1406, 1420, 1444, 1450, 1460, 1480, 1482, 1495, 1497, 1500, 1504, 1509, 1511, 1521, 1536, 1724, 1805, 3021, 3023, 3026, 3035, 3057, 3067, 3070, 3076, 3094, 3102, 3106, 3110, 3132, 3146, 3151, 3165, 3183
Zero-point energy: 162.9 kcal/mol
Entropy at 298.15 K (vibrations below 60 cm^-1 counted as 60): 522.0 J/(mol K)
Rotational constants (GHz): 1.625, 0.362, 0.345

**COC(=O)CN(C)C(=O)C[C@H]1CO1, C8H13NO4**

26
COC(=O)CN(C)C(=O)C[C@H]1CO1
C 3.2019 -2.7296 -0.7466
O 2.3361 -1.8960 -1.5277
C 1.7235 -0.9307 -0.8354
O 1.8748 -0.7368 0.3421
C 0.8319 -0.1060 -1.7442
N 0.0533 0.8492 -1.0014
C 0.7237 2.0742 -0.6062
C -1.0219 0.3388 -0.3262
O -1.4058 -0.8042 -0.5165
C -1.7289 1.2589 0.6460
C -2.9065 0.5731 1.2708
C -2.7879 -0.0839 2.5642
O -3.4107 1.2037 2.4513
H 3.6007 -3.4625 -1.4375
H 4.0006 -2.1366 -0.3093
H 2.6384 -3.2128 0.0466
H 1.4593 0.4148 -2.4670
H 0.1752 -0.7841 -2.2819
H 1.2453 2.4796 -1.4712
H 0.0012 2.8138 -0.2785
H 1.4465 1.8972 0.1922
H -2.0562 2.1654 0.1325
H -1.0375 1.5701 1.4312
H -3.6704 0.2209 0.5897
H -3.4577 -0.8947 2.8160
H -1.8288 -0.0821 3.0673

Harmonic vibrations (cm^-1): 23, 33, 57, 72, 100, 122, 139, 152, 160, 169, 247, 288, 331, 361, 380, 403, 427, 547, 566, 584, 637, 720, 815, 856, 880, 907, 910, 961, 1009, 1026, 1064, 1083, 1118, 1147, 1152, 1159, 1180, 1186, 1219, 1226, 1244, 1258, 1292, 1324, 1355, 1405, 1443, 1450, 1454, 1476, 1480, 1486, 1498, 1506, 1508, 1537, 1541, 1725, 1805, 3037, 3044, 3068, 3079, 3091, 3109, 3115, 3146, 3151, 3161, 3164, 3184, 3212
Zero-point energy: 134.0 kcal/mol
Entropy at 298.15 K (vibrations below 60 cm^-1 counted as 60): 503.4 J/(mol K)
Rotational constants (GHz): 1.562, 0.386, 0.351

**COC(=O)CN(C)C(=O)CCl, C6H10ClNO3**

21
COC(=O)CN(C)C(=O)CCl
C 1.6857 2.5892 2.0623
O 1.2047 2.2769 0.7483
C 0.7705 1.0220 0.6022
O 0.7793 0.1919 1.4725
C 0.2883 0.7859 -0.8167
N -0.3289 -0.5067 -0.9566
C 0.5586 -1.6417 -1.1358
C -1.5995 -0.6036 -0.4789
O -2.2228 0.3692 -0.0888
C -2.2470 -1.9742 -0.4407
Cl -2.5431 -2.6198 -2.0778
H 0.8968 2.4391 2.7939
H 1.9821 3.6304 2.0231
H 2.5322 1.9556 2.3127
H 1.1411 0.8577 -1.4910
H -0.4223 1.5675 -1.0708
H 1.2593 -1.4127 -1.9369
H -0.0032 -2.5192 -1.4350
H 1.1176 -1.8506 -0.2225
H -1.6404 -2.6988 0.0949
H -3.2089 -1.8582 0.0416

Harmonic vibrations (cm^-1): 27, 47, 72, 80, 117, 145, 155, 164, 190, 252, 313, 365, 392, 410, 503, 566, 583, 676, 711, 795, 812, 911, 948, 969, 1028, 1070, 1140, 1153, 1186, 1194, 1219, 1252, 1266, 1291, 1345, 1405, 1448, 1451, 1478, 1481, 1490, 1497, 1508, 1513, 1538, 1731, 1805, 3040, 3068, 3079, 3105, 3110, 3146, 3152, 3171, 3185, 3189
Zero-point energy: 104.3 kcal/mol
Entropy at 298.15 K (vibrations below 60 cm^-1 counted as 60): 469.7 J/(mol K)
Rotational constants (GHz): 2.611, 0.431, 0.410